Heats of reaction, computed (gas phase, 298.15 K, from a machine-learned potential, ±2 kJ/mol)

reaction: reaction enthalpy (kJ/mol); Gibbs energy of reaction (kJ/mol)
- NCCOC(=O)CCl + O -> NCCOC(=O)CO + Cl: 4; 6
- NCCOC(=O)CCl + O -> NCCO + O=C(O)CCl: 13; 8
- NCCOC(=O)CCl + C -> CCN + COC(=O)CCl: 24; 14
- NCCOC(=O)CCl + C -> CC(=O)OCCN + CCl: -5; -12
- NCCOC(=O)CCl + ClCl -> NC(Cl)COC(=O)CCl + Cl: -144; -139
- NCCOC(=O)CCl + ClCl -> NCCOC(=O)C(Cl)Cl + Cl: -100; -98
- NCCOC(=O)CF + ClCl -> NC(Cl)COC(=O)CF + Cl: -145; -141
- NCCOC(=O)CF + C -> CC(=O)OCCN + CF: 2; -5
- NCCOC(=O)CF + C -> CCF + NCCOC=O: 16; 9
- NCCOC(=O)CF + ClCl -> NCC(Cl)OC(=O)CF + Cl: -125; -122
- NCCOC(=O)CF + O -> NCCO + O=C(O)CF: 13; 10
- NCCOC(=O)CO -> NCCOC(=O)C=O + [H][H]: 107; 70
- NCCOC(=O)CO + C -> CC(=O)OCCN + CO: 23; 12
- NCCOC(=O)CO + O -> NCCO + O=C(O)CO: 13; 9
- NCCOC(=O)CO + ClCl -> NCC(Cl)OC(=O)CO + Cl: -127; -124
- NCCOC(=O)CO + C -> CCN + COC(=O)CO: 24; 15
- NCCOC(=O)CO + ClCl -> NC(Cl)COC(=O)CO + Cl: -140; -137